# Enthalpies of isomers of C2H4F3NO3Si (calculated, gas phase, 298.15 K, from a machine-learned potential, ±0.5 kcal/mol)

isomer                        ΔH relative to the lowest isomer listed (kcal/mol)
O=[N+]([O-])[SiH2]COC(F)(F)F  27.0
O=[N+]([O-])C[SiH2]OC(F)(F)F  0.0